**Reaction energies, computed (isolated molecules, 298.15 K, machine-learned potential, ±0.6 kcal/mol)**

reaction	type	reaction enthalpy (kcal/mol)	Gibbs energy of reaction (kcal/mol)
CN1CCC(N)C1 + ClCl -> CN1CCC(N)(Cl)C1 + Cl	chlorination of a saturated carbon	-34.7	-33.9
CN1CCC(N)C1 + ClCl -> CN1CC(N)C(Cl)C1 + Cl	chlorination of a saturated carbon	-30.0	-29.4
CN1CCC(O)C1 + ClCl -> CN1CC(O)CC1Cl + Cl	chlorination of a saturated carbon	-36.7	-36.2
CN1CCC(O)C1 -> CN1C=CCC1 + O	loss of water	7.7	-3.7
CN1CCC(O)C1 -> CN1CC=CC1 + O	loss of water	12.2	0.7
CN1CCC(O)C1 -> CN1CCC(=O)C1 + [H][H]	loss of hydrogen from the alcohol	14.0	5.1
CN1CCC(O)C1 + ClCl -> CN1CC(O)C(Cl)C1 + Cl	chlorination of a saturated carbon	-29.8	-29.3